Enthalpies of homolysis (computed, gas phase, 298.15 K, ±2 kJ/mol)

BrC1CC(c2ccccc2)CO1:

| bond | radicals formed | enthalpy of homolysis (kJ/mol) |
| --- | --- | --- |
| C-Br | [Br] (bromine atom) + [CH]1CC(c2ccccc2)CO1 | 291.2 |
| C-C | BrC1C[CH]CO1 + [c]1ccccc1 (phenyl radical) | 422.6 |
| C-H | Br[C]1CC(c2ccccc2)CO1 + [H] (hydrogen atom) | 406.2 |
| C-H | BrC1[CH]C(c2ccccc2)CO1 + [H] (hydrogen atom) | 396.9 |
| C-H | BrC1C[C](c2ccccc2)CO1 + [H] (hydrogen atom) | 357.9 |
| C-H | BrC1CC(c2[c]cccc2)CO1 + [H] (hydrogen atom) | 469.1 |
| C-H | BrC1CC(c2c[c]ccc2)CO1 + [H] (hydrogen atom) | 471.4 |
| C-H | BrC1CC(c2cc[c]cc2)CO1 + [H] (hydrogen atom) | 473.2 |
| C-H | BrC1CC(c2ccccc2)[CH]O1 + [H] (hydrogen atom) | 399.9 |

CC(=O)NC1C(=O)NC1N:

| bond | radicals formed | enthalpy of homolysis (kJ/mol) |
| --- | --- | --- |
| C-C | [CH3] (methyl radical) + NC1NC(=O)C1N[C]=O | 376.1 |
| C-N | C[C]=O (acetyl radical) + [NH]C1C(=O)NC1N | 397.8 |
| C-N | CC([NH])=O + NC1[CH]C(=O)N1 | 408.7 |
| C-N | CC(=O)NC1[CH]NC1=O + [NH2] (amino radical) | 385.3 |
| C-H | [CH2]C(=O)NC1C(=O)NC1N + [H] (hydrogen atom) | 411.8 |
| N-H | CC(=O)[N]C1C(=O)NC1N + [H] (hydrogen atom) | 443.3 |
| C-H | CC(=O)N[C]1C(=O)NC1N + [H] (hydrogen atom) | 383.8 |
| N-H | CC(=O)NC1C(=O)[N]C1N + [H] (hydrogen atom) | 464.1 |
| C-H | CC(=O)NC1[C](N)NC1=O + [H] (hydrogen atom) | 399.4 |
| N-H | CC(=O)NC1C(=O)NC1[NH] + [H] (hydrogen atom) | 425.3 |

CC(C)c1ncccc1C#N:

| bond | radicals formed | enthalpy of homolysis (kJ/mol) |
| --- | --- | --- |
| C-C | [CH3] (methyl radical) + C[CH]c1ncccc1C#N | 318.8 |
| C-C | C[CH]C (isopropyl radical) + N#Cc1[c]nccc1 | 418.7 |
| C-C | CC(C)c1[c]cccn1 + [C]#N | 556.9 |
| C-H | [CH2]C(C)c1ncccc1C#N + [H] (hydrogen atom) | 428.8 |
| C-H | C[C](C)c1ncccc1C#N + [H] (hydrogen atom) | 368.5 |
| C-H | CC(C)c1n[c]ccc1C#N + [H] (hydrogen atom) | 448.5 |
| C-H | CC(C)c1nc[c]cc1C#N + [H] (hydrogen atom) | 477.5 |
| C-H | CC(C)c1ncc[c]c1C#N + [H] (hydrogen atom) | 475.1 |

C=Cc1c[nH]c2cc(Br)ccc12:

| bond | radicals formed | enthalpy of homolysis (kJ/mol) |
| --- | --- | --- |
| C-C | [CH]=C (vinyl radical) + Brc1ccc2[c]c[nH]c2c1 | 517.2 |
| C-Br | C=Cc1c[nH]c2c[c]ccc12 + [Br] (bromine atom) | 345.3 |
| C-H | [CH]=Cc1c[nH]c2cc(Br)ccc12 + [H] (hydrogen atom) | 461.5 |
| C-H | C=[C]c1c[nH]c2cc(Br)ccc12 + [H] (hydrogen atom) | 432.1 |
| C-H | C=Cc1[c][nH]c2cc(Br)ccc12 + [H] (hydrogen atom) | 500.1 |
| N-H | C=CC1=C[N]c2cc(Br)ccc21 + [H] (hydrogen atom) | 360.4 |
| C-H | C=Cc1c[nH]c2[c]c(Br)ccc12 + [H] (hydrogen atom) | 480.0 |
| C-H | C=Cc1c[nH]c2cc(Br)[c]cc12 + [H] (hydrogen atom) | 478.1 |
| C-H | C=Cc1c[nH]c2cc(Br)c[c]c12 + [H] (hydrogen atom) | 467.7 |